Computed isomers (isolated molecules, 298.15 K)

**C10H8N2OS (±3 kJ/mol)**

isomer	enthalpy above the lowest of these (kJ/mol)
CC(=O)c1nccc(-c2cccs2)n1	114.8
CC(=O)c1ccnc(-c2cccs2)n1	97.4
NC(=O)c1ccc2ccc(S)nc2c1	0.0
Sc1ccnc(Oc2ccccc2)n1	110.9
c1csc(-c2ccnc([C@H]3CO3)n2)c1	222.9

**C10H11F3O (±3 kJ/mol)**

isomer	enthalpy above the lowest of these (kJ/mol)
OC[C@H](Cc1ccc(F)cc1)C(F)F	56.7
COCCc1ccc(C(F)(F)F)cc1	56.8
C[C@H](CO)c1ccc(C(F)(F)F)cc1	11.5
CC[C@H](OC(F)(F)F)c1ccccc1	0.0
CC(C)c1cccc(OC(F)(F)F)c1	3.8
FC(F)(F)OCCCc1ccccc1	4.6

**C7H15NOS (±0.8 kJ/mol)**

isomer	enthalpy above the lowest of these (kJ/mol)
CC[C@H]1SCNC[C@H]1CO	3.6
CC[C@H]1SCNC[C@@H]1CO	0.0

**C12H16O (±1 kJ/mol)**

isomer	enthalpy above the lowest of these (kJ/mol)
C=C[C@H](O/C=C\C#CC)C1CCC1	0.0
C=C[C@H](O/C=C/C#CC)C1CCC1	2.4

**C12H19N4O3PS3 (±1.4 kJ/mol)**

isomer	enthalpy above the lowest of these (kJ/mol)
CP(C)[C@]12CC[C@](S)(S(=O)(=O)c3cnncn3)N[C@H]1SCOC2	1.1
CP(C)[C@]12CC[C@@](S)(S(=O)(=O)c3cnncn3)N[C@H]1SCOC2	0.0
CP(C)[C@]12CC[C@](S)(S(=O)(=O)c3cnncn3)N[C@@H]1SCOC2	10.0
CP(C)[C@]12CC[C@@](S)(S(=O)(=O)c3cnncn3)N[C@@H]1SCOC2	17.1

**C7H10N2O4 (±1 kJ/mol)**

isomer	enthalpy above the lowest of these (kJ/mol)
CC(=O)CC(=O)O/N=C\NC(C)=O	0.0
CC(=O)CC(=O)O/N=C/NC(C)=O	24.3